Calculated positions (Å), relaxed molecules. Atoms in no particular order

C1: at (-2.518, -0.139, -0.105)
H2: at (-1.977, -1.028, 1.847)
H3: at (2.982, 0.135, 0.503)
C4: at (2.758, -0.208, -1.600)
H5: at (-2.901, -1.081, -0.465)
O6: at (0.454, 1.178, -0.770)
H7: at (2.809, 0.787, -2.021)
H8: at (3.477, -1.145, -3.341)
H9: at (2.138, -1.346, 0.114)
H10: at (-0.867, 1.718, 1.026)
O11: at (0.460, 0.141, 1.234)
C12: at (2.264, -0.308, -0.193)
H13: at (-0.704, 0.991, 2.642)
H14: at (3.059, -2.267, -1.934)
C15: at (0.961, 0.424, 0.020)
H16: at (-2.034, 0.479, -0.846)
C17: at (3.117, -1.261, -2.329)
C18: at (-0.786, 0.783, 1.577)
H19: at (-3.302, 1.628, 0.981)
C20: at (-1.952, -0.105, 1.285)
H21: at (-4.164, 0.075, 1.380)
C22: at (-3.275, 0.548, 0.995)

SMILES: C=CCC(=O)OCC1CC1

---

H1: at (0.423, 1.081, -1.638)
C2: at (1.532, -1.218, -0.798)
C3: at (-0.499, 0.835, 0.285)
H4: at (1.001, -0.712, -3.468)
H5: at (0.218, 1.826, 3.590)
H6: at (-0.550, -1.677, -0.769)
C7: at (-1.496, 1.209, 2.357)
C8: at (-0.315, 0.444, -1.149)
H9: at (2.597, -2.426, 0.140)
O10: at (2.443, -0.459, -1.006)
C11: at (0.125, -1.011, -1.303)
S12: at (0.075, -1.576, -3.031)
C13: at (-1.667, 0.825, 1.000)
C14: at (-0.196, 1.505, 2.650)
H15: at (-1.261, 0.569, -1.673)
S16: at (0.818, 1.317, 1.284)
H17: at (-2.297, 1.267, 3.077)
O18: at (1.665, -2.361, -0.107)
H19: at (-2.617, 0.559, 0.560)

SMILES: O=C(O)[C@H](S)Cc1cccs1

---

C1: at (1.082, 1.253, 0.302)
C2: at (-0.687, -0.886, 1.017)
H3: at (-2.249, 1.392, 3.139)
H4: at (1.066, 1.023, 1.356)
H5: at (-1.104, -0.768, 3.164)
H6: at (-1.411, -3.945, -0.189)
N7: at (-1.300, -2.158, 0.854)
C8: at (0.113, 1.089, -1.905)
C9: at (0.289, -2.901, -0.843)
H10: at (1.085, 2.204, -3.446)
H11: at (0.896, -2.009, -0.825)
C12: at (2.075, 2.450, -1.552)
H13: at (2.815, 2.497, 0.459)
C14: at (1.089, 1.943, -2.397)
C15: at (0.110, 0.741, -0.555)
C16: at (-0.817, -3.045, -0.107)
H17: at (0.389, -1.051, 1.129)
C18: at (-1.239, -0.216, 2.242)
H19: at (2.838, 3.109, -1.938)
H20: at (-2.300, -2.152, 0.968)
H21: at (-1.995, 1.505, 1.306)
O22: at (-0.892, -0.095, -0.158)
C23: at (-1.863, 0.958, 2.229)
C24: at (2.063, 2.101, -0.209)
H25: at (0.595, -3.708, -1.489)
H26: at (-0.649, 0.671, -2.548)

SMILES: C=CN[C@H](C=C)Oc1ccccc1